Computed enthalpies of homolysis of N#Cn1cccc1 (gas phase, 298.15 K, machine-learned potential, ±1.8 kJ/mol):

bond: radicals formed; enthalpy of homolysis (kJ/mol)
C-N: [C]#N + C1=C[N]C=C1; 425.2
C-H: N#Cn1[c]ccc1 + [H] (hydrogen atom); 510.0
C-H: N#Cn1c[c]cc1 + [H] (hydrogen atom); 502.1